Conformers of CC[C@@]1(P(C)C)CC[C@@H](C(=O)[C@@H]2N[C@@H]3CCC[C@@H]32)[C@@H]([Si](C)(C)C)C1 (calculated, isolated molecules, atoms numbered as in the SMILES, hydrogens last, from a machine-learned potential, ±0.4 kJ/mol):

conformer	shape	relative energy (kJ/mol)
1	C1-C2-C3-P4 171°; C2-C3-P4-C5 -67°; C8-C9-C10-O11 137°; C9-C10-C12-N13 -149°; C9-C19-Si20-C21 -27°; C2 on C3 equatorial; P4 on C3 axial; C10 on C9 axial; Si20 on C19 equatorial	0.00
2	C1-C2-C3-P4 -61°; C2-C3-P4-C5 -167°; C8-C9-C10-O11 25°; C9-C10-C12-N13 -173°; C9-C19-Si20-C21 165°; C2 on C3 axial; P4 on C3 equatorial; C10 on C9 equatorial; Si20 on C19 axial	9.80
3	C1-C2-C3-P4 -62°; C2-C3-P4-C5 99°; C8-C9-C10-O11 60°; C9-C10-C12-N13 -171°; C9-C19-Si20-C21 -174°; C2 on C3 equatorial; P4 on C3 axial; C10 on C9 axial; Si20 on C19 equatorial	23.02
4	C1-C2-C3-P4 67°; C2-C3-P4-C5 -78°; C8-C9-C10-O11 130°; C9-C10-C12-N13 -36°; C9-C19-Si20-C21 -140°; C2 on C3 equatorial; P4 on C3 axial; C10 on C9 axial; Si20 on C19 equatorial	23.68